## Calculated proton affinities (isolated molecules, 298.15 K, ±0.4 kcal/mol)

### CCNCCc1ccccc1

| ion formed | atom | proton affinity (kcal/mol) |
| --- | --- | --- |
| CC[NH2+]CCc1ccccc1 | N | 232.6 |

### CCNCF

| ion formed | atom | proton affinity (kcal/mol) |
| --- | --- | --- |
| CC[NH2+]CF | N | 210.1 |

### CCNCN

| ion formed | atom | proton affinity (kcal/mol) |
| --- | --- | --- |
| CC[NH2+]CN | N | 228.8 |
| CCNC[NH3+] | N | 221.6 |